## Calculated acidities (gas phase, 298.15 K, ±0.5 kcal/mol)

### O=CCC=CC(=O)CS

ion formed,atom,deprotonation enthalpy (kcal/mol)
O=C[CH-]C=CC(=O)CS,C,327.4
O=CCC=CC(=O)C[S-],S,338.0
O=CCC=CC(=O)[CH-]S,C,344.9

### C#CCC(=O)C=CO

ion formed,atom,deprotonation enthalpy (kcal/mol)
C#CCC(=O)C=C[O-],O,337.7
C#C[CH-]C(=O)C=CO,C,340.2
[C-]#CCC(=O)C=CO,C,370.3